# Vibrations of O/N=C/[C@H]1C[C@H]2CCC[C@@H]2O1, C8H13NO2, calculated (gas phase, harmonic)

Vibrational wavenumbers, cm⁻¹: 39, 68, 118, 166, 231, 244, 308, 333, 356, 406, 479, 536, 562, 605, 626, 692, 764, 850, 876, 895, 929, 943, 958, 968, 990, 1008, 1012, 1083, 1110, 1148, 1152, 1174, 1187, 1196, 1240, 1257, 1268, 1276, 1281, 1311, 1314, 1330, 1332, 1346, 1387, 1407, 1424, 1451, 1494, 1502, 1507, 1522, 1703, 2940, 3013, 3046, 3052, 3064, 3073, 3082, 3104, 3118, 3120, 3125, 3130, 3844
Zero-point energy: 545 kJ/mol
Entropy at 298.15 K (vibrations below 60 cm^-1 counted as 60): 414.8 J/(mol K)
Rotational constants (GHz): 3.434, 0.519, 0.482